Computed conformers (gas phase, atoms numbered as in the SMILES, hydrogens last, from a machine-learned potential, ±0.4 kJ/mol)

C=C[C@@H]1CN(C2CC2)CCO1

{"conformer": "1", "shape": "C1-C2-C3-C4 118°; C4-N5-C6-C7 84°; C2 on C3 equatorial; C6 on N5 equatorial", "energy_above_the_lowest_kj_per_mol": 0.0}
{"conformer": "2", "shape": "C1-C2-C3-C4 -13°; C4-N5-C6-C7 84°; C2 on C3 equatorial; C6 on N5 equatorial", "energy_above_the_lowest_kj_per_mol": 4.0}
{"conformer": "3", "shape": "C1-C2-C3-C4 147°; C4-N5-C6-C7 -85°; C2 on C3 axial; C6 on N5 equatorial", "energy_above_the_lowest_kj_per_mol": 9.7}
{"conformer": "4", "shape": "C1-C2-C3-C4 118°; C4-N5-C6-C7 -151°; C2 on C3 equatorial; C6 on N5 axial", "energy_above_the_lowest_kj_per_mol": 12.4}
{"conformer": "5", "shape": "C1-C2-C3-C4 118°; C4-N5-C6-C7 -54°; C2 on C3 equatorial; C6 on N5 equatorial", "energy_above_the_lowest_kj_per_mol": 17.6}

C=C[C@@H]1CN(C=O)CCO1

{"conformer": "1", "shape": "C1-C2-C3-C4 120°; C4-N5-C6-O7 -3°", "energy_above_the_lowest_kj_per_mol": 0.0}
{"conformer": "2", "shape": "C1-C2-C3-C4 -113°; C4-N5-C6-O7 177°", "energy_above_the_lowest_kj_per_mol": 0.8}
{"conformer": "3", "shape": "C1-C2-C3-C4 -16°; C4-N5-C6-O7 -1°", "energy_above_the_lowest_kj_per_mol": 3.6}
{"conformer": "4", "shape": "C1-C2-C3-C4 -18°; C4-N5-C6-O7 179°", "energy_above_the_lowest_kj_per_mol": 3.7}
{"conformer": "5", "shape": "C1-C2-C3-C4 114°; C4-N5-C6-O7 175°", "energy_above_the_lowest_kj_per_mol": 22.6}

C=C[C@@H]1CN(CC)CCO1

{"conformer": "1", "shape": "C1-C2-C3-C4 118°; C4-N5-C6-C7 171°; C2 on C3 equatorial; C6 on N5 equatorial", "energy_above_the_lowest_kj_per_mol": 0.0}
{"conformer": "2", "shape": "C1-C2-C3-C4 118°; C4-N5-C6-C7 68°; C2 on C3 equatorial; C6 on N5 equatorial", "energy_above_the_lowest_kj_per_mol": 0.1}
{"conformer": "3", "shape": "C1-C2-C3-C4 -111°; C4-N5-C6-C7 68°; C2 on C3 equatorial; C6 on N5 equatorial", "energy_above_the_lowest_kj_per_mol": 1.4}
{"conformer": "4", "shape": "C1-C2-C3-C4 -13°; C4-N5-C6-C7 171°; C2 on C3 equatorial; C6 on N5 equatorial", "energy_above_the_lowest_kj_per_mol": 4.2}
{"conformer": "5", "shape": "C1-C2-C3-C4 117°; C4-N5-C6-C7 -63°; C2 on C3 equatorial; C6 on N5 equatorial", "energy_above_the_lowest_kj_per_mol": 5.3}

C=C[C@@H]1CN(CO)CCO1

{"conformer": "1", "shape": "C1-C2-C3-C4 118°; C4-N5-C6-O7 169°; N5-C6-O7-H19 -55°; C2 on C3 equatorial; C6 on N5 equatorial", "energy_above_the_lowest_kj_per_mol": 0.0}
{"conformer": "2", "shape": "C1-C2-C3-C4 119°; C4-N5-C6-O7 69°; N5-C6-O7-H19 54°; C2 on C3 equatorial; C6 on N5 equatorial", "energy_above_the_lowest_kj_per_mol": 0.2}
{"conformer": "3", "shape": "C1-C2-C3-C4 118°; C4-N5-C6-O7 -67°; N5-C6-O7-H19 75°; C2 on C3 equatorial; C6 on N5 equatorial", "energy_above_the_lowest_kj_per_mol": 0.4}
{"conformer": "4", "shape": "C1-C2-C3-C4 119°; C4-N5-C6-O7 -60°; N5-C6-O7-H19 -76°; C2 on C3 equatorial; C6 on N5 equatorial", "energy_above_the_lowest_kj_per_mol": 0.9}
{"conformer": "5", "shape": "C1-C2-C3-C4 -113°; C4-N5-C6-O7 -60°; N5-C6-O7-H19 -76°; C2 on C3 equatorial; C6 on N5 equatorial", "energy_above_the_lowest_kj_per_mol": 2.0}

C=C[C@@H]1CN(Cc2ccccc2)CCO1

{"conformer": "1", "shape": "C1-C2-C3-C4 119°; C4-N5-C6-C7 66°; N5-C6-C7-C8 58°; C2 on C3 equatorial; C6 on N5 equatorial", "energy_above_the_lowest_kj_per_mol": 0.0}
{"conformer": "2", "shape": "C1-C2-C3-C4 -111°; C4-N5-C6-C7 173°; N5-C6-C7-C8 122°; C2 on C3 equatorial; C6 on N5 equatorial", "energy_above_the_lowest_kj_per_mol": 1.4}
{"conformer": "3", "shape": "C1-C2-C3-C4 -15°; C4-N5-C6-C7 172°; N5-C6-C7-C8 122°; C2 on C3 equatorial; C6 on N5 equatorial", "energy_above_the_lowest_kj_per_mol": 4.2}
{"conformer": "4", "shape": "C1-C2-C3-C4 147°; C4-N5-C6-C7 -67°; N5-C6-C7-C8 124°; C2 on C3 axial; C6 on N5 equatorial", "energy_above_the_lowest_kj_per_mol": 8.7}
{"conformer": "5", "shape": "C1-C2-C3-C4 -13°; C4-N5-C6-C7 -62°; N5-C6-C7-C8 89°; C2 on C3 equatorial; C6 on N5 equatorial", "energy_above_the_lowest_kj_per_mol": 9.6}

C=C[C@@H]1CN(N(C)C)CCO1

{"conformer": "1", "shape": "C1-C2-C3-C4 118°; C4-N5-N6-C7 -42°; C2 on C3 equatorial; N6 on N5 equatorial", "energy_above_the_lowest_kj_per_mol": 0.0}
{"conformer": "2", "shape": "C1-C2-C3-C4 119°; C4-N5-N6-C7 152°; C2 on C3 equatorial; N6 on N5 equatorial", "energy_above_the_lowest_kj_per_mol": 0.0}
{"conformer": "3", "shape": "C1-C2-C3-C4 -14°; C4-N5-N6-C7 152°; C2 on C3 equatorial; N6 on N5 equatorial", "energy_above_the_lowest_kj_per_mol": 3.9}
{"conformer": "4", "shape": "C1-C2-C3-C4 -3°; C4-N5-N6-C7 82°; C2 on C3 axial; N6 on N5 equatorial", "energy_above_the_lowest_kj_per_mol": 9.2}
{"conformer": "5", "shape": "C1-C2-C3-C4 -125°; C4-N5-N6-C7 -83°; C2 on C3 axial; N6 on N5 equatorial", "energy_above_the_lowest_kj_per_mol": 9.8}